Bond strengths of CSc1cccc(C(=O)OCCN)c1, calculated (isolated molecules, 298.15 K, machine-learned potential, ±2 kJ/mol)

bond: radicals formed, bond dissociation enthalpy (kJ/mol)
C-S: methyl radical ([CH3]) + NCCOC(=O)c1cccc([S])c1, 285.2
C-S: C[S] + NCCOC(=O)c1c[c]ccc1, 363.5
C-C: CSc1c[c]ccc1 + NCCO[C]=O, 449.7
C-O: CSc1cccc([C]=O)c1 + NCC[O], 419.7
C-O: CSc1cccc(C([O])=O)c1 + [CH2]CN, 378.6
C-C: [CH2]OC(=O)c1cccc(SC)c1 + [CH2]N, 346.1
C-N: [CH2]COC(=O)c1cccc(SC)c1 + amino radical ([NH2]), 363.7
C-H: [CH2]Sc1cccc(C(=O)OCCN)c1 + hydrogen atom ([H]), 395.6
C-H: CSc1[c]ccc(C(=O)OCCN)c1 + hydrogen atom ([H]), 474.5
C-H: CSc1c[c]cc(C(=O)OCCN)c1 + hydrogen atom ([H]), 472.1
C-H: CSc1cc[c]c(C(=O)OCCN)c1 + hydrogen atom ([H]), 477.4
C-H: CSc1cccc(C(=O)O[CH]CN)c1 + hydrogen atom ([H]), 410.1
C-H: CSc1cccc(C(=O)OC[CH]N)c1 + hydrogen atom ([H]), 372.7
N-H: CSc1cccc(C(=O)OCC[NH])c1 + hydrogen atom ([H]), 422.4
C-H: CSc1[c]c(C(=O)OCCN)ccc1 + hydrogen atom ([H]), 477.9